# Computed bond dissociation enthalpies of CC(=O)NCC(CCC(N)=O)S(C)(=O)=O (gas phase, 298.15 K, ±3 kJ/mol)

bond: radicals formed; bond dissociation enthalpy (kJ/mol)
- C-C: [CH3] + CS(=O)(=O)C(CCC(N)=O)CN[C]=O; 376.2
- C-N: C[C]=O + CS(=O)(=O)C(C[NH])CCC(N)=O; 428.3
- C-N: CC([NH])=O + [CH2]C(CCC(N)=O)S(C)(=O)=O; 415.4
- C-C: [CH2]NC(C)=O + CS(=O)(=O)[CH]CCC(N)=O; 366.1
- C-C: CC(=O)NC[CH]S(C)(=O)=O + [CH2]CC(N)=O; 404.9
- C-C: [CH2]C(CNC(C)=O)S(C)(=O)=O + [CH2]C(N)=O; 379.4
- C-C: [CH2]CC(CNC(C)=O)S(C)(=O)=O + N[C]=O; 386.5
- C-N: CC(=O)NCC(CC[C]=O)S(C)(=O)=O + [NH2]; 427.2
- C-S: CC(=O)NC[CH]CCC(N)=O + C[S](=O)=O; 310.0
- C-S: CC(=O)NCC(CCC(N)=O)[S](=O)=O + [CH3]; 303.3
- C-H: [CH2]C(=O)NCC(CCC(N)=O)S(C)(=O)=O + [H]; 412.2
- N-H: CC(=O)[N]CC(CCC(N)=O)S(C)(=O)=O + [H]; 465.7
- C-H: CC(=O)N[CH]C(CCC(N)=O)S(C)(=O)=O + [H]; 396.9
- C-H: CC(=O)NC[C](CCC(N)=O)S(C)(=O)=O + [H]; 418.2
- C-H: CC(=O)NCC([CH]CC(N)=O)S(C)(=O)=O + [H]; 418.1
- C-H: CC(=O)NCC(C[CH]C(N)=O)S(C)(=O)=O + [H]; 401.9
- N-H: CC(=O)NCC(CCC([NH])=O)S(C)(=O)=O + [H]; 481.0
- C-H: [CH2]S(=O)(=O)C(CCC(N)=O)CNC(C)=O + [H]; 436.4